## Conformers (computed, gas phase, atoms numbered as in the SMILES, hydrogens last, machine-learned potential, ±0.004 eV)

### C[C@H](N)c1c[nH]c(C(=O)O)n1

conformer	shape	energy above the lowest (eV)
1	C1-C2-N3-H16 -64°; C1-C2-C4-C5 -117°; N6-C7-C8-O9 0°; C7-C8-O10-H20 0°; hydrogen bond O10-H···N11 2.17 Å	0.000
2	C1-C2-N3-H16 -175°; C1-C2-C4-C5 5°; N6-C7-C8-O9 1°; C7-C8-O10-H20 0°; hydrogen bond O10-H···N11 2.17 Å	0.012
3	C1-C2-N3-H16 49°; C1-C2-C4-C5 -116°; N6-C7-C8-O9 0°; C7-C8-O10-H20 0°; hydrogen bond O10-H···N11 2.17 Å	0.031
4	C1-C2-N3-H16 178°; C1-C2-C4-C5 -129°; N6-C7-C8-O9 0°; C7-C8-O10-H20 0°; hydrogen bond O10-H···N11 2.16 Å	0.067

### C[C@H](N)c1cnon1

conformer	shape	energy above the lowest (eV)
1	C1-C2-N3-H13 172°; C1-C2-C4-C5 73°	0.000
2	C1-C2-N3-H13 63°; C1-C2-C4-C5 164°	0.015
3	C1-C2-N3-H13 -64°; C1-C2-C4-C5 -60°	0.035

15
C[C@H](N)c1cnon1 conformer 1, 0.000 eV
C 0.809 0.563 1.403
C -0.457 0.286 0.604
N -0.989 -1.020 0.994
C -0.149 0.242 -0.858
C 0.527 -0.767 -1.598
N 0.613 -0.397 -2.842
O 0.004 0.828 -2.905
N -0.465 1.206 -1.674
H 1.538 -0.230 1.238
H 0.579 0.602 2.468
H 1.246 1.515 1.111
H -1.160 1.109 0.759
H -1.895 -1.176 0.571
H -1.121 -1.051 1.996
H 0.919 -1.711 -1.265

15
C[C@H](N)c1cnon1 conformer 2, 0.015 eV
C -0.257 0.355 -1.758
C -0.307 -0.471 -0.481
N -1.617 -0.532 0.168
C 0.677 0.017 0.538
C 0.722 -0.272 1.931
N 1.737 0.343 2.462
O 2.338 1.017 1.433
N 1.671 0.811 0.255
H 0.739 0.344 -2.198
H -0.519 1.392 -1.548
H -0.966 -0.044 -2.482
H -0.035 -1.503 -0.718
H -2.280 -0.985 -0.447
H -1.964 0.407 0.323
H 0.059 -0.878 2.520

15
C[C@H](N)c1cnon1 conformer 3, 0.035 eV
C 0.964 1.330 0.488
C 0.386 -0.057 0.739
N 1.470 -1.014 0.878
C -0.610 -0.402 -0.337
C -1.821 0.256 -0.696
N -2.374 -0.370 -1.692
O -1.540 -1.413 -1.977
N -0.459 -1.421 -1.134
H 0.180 2.082 0.416
H 1.527 1.337 -0.446
H 1.636 1.595 1.301
H -0.156 -0.038 1.687
H 1.982 -1.073 0.005
H 1.098 -1.941 1.040
H -2.285 1.129 -0.272

### C[C@@H](N(C)c1cocc1[C@H](C)N)[N+](=O)[O-]

conformer	shape	energy above the lowest (eV)
1	C1-C2-N3-C4 47°; C2-N3-C5-C6 -121°; C8-C9-C10-C11 -125°; C9-C10-N12-H29 -59°; C1-C2-N13-O14 -106°	0.000
2	C1-C2-N3-C4 45°; C2-N3-C5-C6 -117°; C8-C9-C10-C11 -123°; C9-C10-N12-H29 -55°; C1-C2-N13-O14 110°	0.005
3	C1-C2-N3-C4 -174°; C2-N3-C5-C6 55°; C8-C9-C10-C11 -126°; C9-C10-N12-H29 -179°; C1-C2-N13-O14 -102°	0.040
4	C1-C2-N3-C4 45°; C2-N3-C5-C6 -123°; C8-C9-C10-C11 -2°; C9-C10-N12-H29 -43°; C1-C2-N13-O14 -68°	0.058
5	C1-C2-N3-C4 180°; C2-N3-C5-C6 64°; C8-C9-C10-C11 -116°; C9-C10-N12-H29 -51°; C1-C2-N13-O14 -98°	0.075

### C[C@H](N)c1conc1C(=O)O

conformer	shape	energy above the lowest (eV)
1	C1-C2-N3-H16 50°; C1-C2-C4-C5 103°; N7-C8-C9-O10 180°; C8-C9-O11-H19 0°; hydrogen bond O11-H···N7 2.11 Å	0.000
2	C1-C2-N3-H16 180°; C1-C2-C4-C5 -112°; N7-C8-C9-O10 -177°; C8-C9-O11-H19 0°; hydrogen bond N3-H···O10 2.23 Å; hydrogen bond O11-H···N7 2.07 Å	0.025
3	C1-C2-N3-H16 53°; C1-C2-C4-C5 4°; N7-C8-C9-O10 178°; C8-C9-O11-H19 1°; hydrogen bond N3-H···O10 2.23 Å; hydrogen bond O11-H···N7 2.10 Å	0.025
4	C1-C2-N3-H16 171°; C1-C2-C4-C5 -114°; N7-C8-C9-O10 26°; C8-C9-O11-H19 1°; hydrogen bond O11-H···N3 1.75 Å	0.040
5	C1-C2-N3-H16 -59°; C1-C2-C4-C5 3°; N7-C8-C9-O10 -26°; C8-C9-O11-H19 -3°; hydrogen bond O11-H···N3 1.74 Å	0.051

19
C[C@H](N)c1conc1C(=O)O conformer 1, 0.000 eV
C 0.991 -0.314 -1.722
C -0.271 -0.668 -0.949
N -1.422 -0.605 -1.854
C -0.502 0.306 0.165
C -1.391 1.328 0.216
O -1.283 2.006 1.379
N -0.294 1.425 2.129
C 0.165 0.425 1.416
C 1.256 -0.409 1.983
O 1.731 -1.341 1.396
O 1.672 -0.042 3.201
H 1.856 -0.331 -1.064
H 0.889 0.676 -2.166
H 1.158 -1.039 -2.519
H -0.128 -1.657 -0.505
H -1.220 -1.132 -2.693
H -2.230 -1.039 -1.426
H -2.136 1.683 -0.472
H 1.158 0.728 3.485

19
C[C@H](N)c1conc1C(=O)O conformer 2, 0.025 eV
C 1.264 0.352 -1.671
C 1.344 0.308 -0.151
N 1.903 -0.973 0.262
C 0.014 0.640 0.478
C -0.299 1.741 1.206
O -1.583 1.714 1.619
N -2.154 0.559 1.159
C -1.222 -0.075 0.488
C -1.590 -1.389 -0.110
O -0.810 -2.082 -0.705
O -2.864 -1.748 0.069
H 2.254 0.175 -2.086
H 0.593 -0.424 -2.036
H 0.900 1.320 -2.013
H 2.039 1.084 0.178
H 1.968 -1.028 1.270
H 1.290 -1.720 -0.044
H 0.267 2.604 1.507
H -3.313 -1.057 0.577

19
C[C@H](N)c1conc1C(=O)O conformer 3, 0.025 eV
C 1.852 0.850 -1.283
C 0.407 0.541 -0.931
N -0.307 1.797 -0.698
C 0.321 -0.307 0.304
C 1.316 -0.729 1.123
O 0.833 -1.482 2.133
N -0.526 -1.570 1.994
C -0.828 -0.879 0.921
C -2.255 -0.806 0.514
O -2.629 -0.167 -0.433
O -3.098 -1.507 1.277
H 1.893 1.440 -2.198
H 2.317 1.430 -0.487
H 2.423 -0.062 -1.448
H -0.037 -0.038 -1.750
H -0.168 2.408 -1.493
H -1.301 1.607 -0.650
H 2.381 -0.587 1.123
H -2.592 -1.938 1.981

19
C[C@H](N)c1conc1C(=O)O conformer 4, 0.040 eV
C 1.041 1.522 -0.563
C 1.105 0.041 -0.217
N 0.828 -0.748 -1.430
C 0.104 -0.344 0.827
C 0.356 -0.784 2.082
O -0.783 -1.023 2.744
N -1.850 -0.735 1.914
C -1.330 -0.333 0.780
C -2.281 0.056 -0.319
O -3.391 0.440 -0.085
O -1.807 -0.050 -1.559
H 1.792 1.768 -1.314
H 0.061 1.787 -0.956
H 1.235 2.122 0.323
H 2.098 -0.178 0.186
H 1.004 -1.730 -1.264
H 1.430 -0.454 -2.189
H 1.268 -0.966 2.624
H -0.876 -0.390 -1.582

### C[C@H](N)c1nc(C(F)(F)F)nc(N)c1/C=N/O

conformer	shape	energy above the lowest (eV)
1	C1-C2-N3-H22 174°; C1-C2-C4-N5 91°; N5-C6-C7-F8 -3°; N11-C12-N13-H24 -1°; C12-C14-C15-N16 2°; hydrogen bond N13-H···N16 1.98 Å	0.000
2	C1-C2-N3-H22 -64°; C1-C2-C4-N5 17°; N5-C6-C7-F8 -161°; N11-C12-N13-H24 -180°; C12-C14-C15-N16 -5°; hydrogen bond N13-H···N16 1.97 Å	0.037
3	C1-C2-N3-H22 56°; C1-C2-C4-N5 -106°; N5-C6-C7-F8 -56°; N11-C12-N13-H24 178°; C12-C14-C15-N16 4°; hydrogen bond N13-H···N16 1.95 Å	0.042
4	C1-C2-N3-H22 173°; C1-C2-C4-N5 -110°; N5-C6-C7-F8 -108°; N11-C12-N13-H24 180°; C12-C14-C15-N16 -5°; hydrogen bond N13-H···N16 1.96 Å	0.170

### C[C@H](N)c1nc(CCc2nnon2)nnc1C[C@H](NN)C(N)=O

conformer	shape	energy above the lowest (eV)
1	C1-C2-N3-H28 -65°; C1-C2-C4-N5 58°; N5-C6-C7-C8 -57°; C6-C7-C8-C9 174°; C7-C8-C9-N10 -59°	0.000
2	C1-C2-N3-H28 63°; C1-C2-C4-N5 -78°; N5-C6-C7-C8 -76°; C6-C7-C8-C9 62°; C7-C8-C9-N10 65°; hydrogen bond N3-H···O23 2.03 Å; hydrogen bond N19-H···N15 2.21 Å	0.022
3	C1-C2-N3-H28 63°; C1-C2-C4-N5 16°; N5-C6-C7-C8 -18°; C6-C7-C8-C9 -59°; C7-C8-C9-N10 157°; hydrogen bond N19-H···N15 2.22 Å	0.066
4	C1-C2-N3-H28 -59°; C1-C2-C4-N5 75°; N5-C6-C7-C8 180°; C6-C7-C8-C9 -178°; C7-C8-C9-N10 63°	0.110
5	C1-C2-N3-H28 -54°; C1-C2-C4-N5 -100°; N5-C6-C7-C8 23°; C6-C7-C8-C9 57°; C7-C8-C9-N10 39°; hydrogen bond N19-H···N15 2.21 Å	0.205